Tautomeric equilibria, calculated (gas phase, 298.15 K, from a machine-learned potential, ±1.7 kJ/mol):

{"tautomer_a": "C=C1C=NC(SC)=CN1", "tautomer_b": "CSc1cnc(C)cn1", "delta_h_a_to_b_kj_per_mol": -100, "delta_g_a_to_b_kj_per_mol": -100}
{"tautomer_a": "CSc1c[nH]c(=N)cn1", "tautomer_b": "CSc1cnc(N)cn1", "delta_h_a_to_b_kj_per_mol": -65, "delta_g_a_to_b_kj_per_mol": -64}
{"tautomer_a": "CSc1c[nH]c(=S)cn1", "tautomer_b": "CSc1cnc(S)cn1", "delta_h_a_to_b_kj_per_mol": -23, "delta_g_a_to_b_kj_per_mol": -25}
{"tautomer_a": "FC1=NCC(=S)N=C1", "tautomer_b": "Fc1cnc(S)cn1", "delta_h_a_to_b_kj_per_mol": -103, "delta_g_a_to_b_kj_per_mol": -102}
{"tautomer_a": "Fc1c[nH]c(=S)cn1", "tautomer_b": "Fc1cnc(S)cn1", "delta_h_a_to_b_kj_per_mol": -26, "delta_g_a_to_b_kj_per_mol": -28}
{"tautomer_a": "N#Cc1c[nH]c(=N)cn1", "tautomer_b": "N#Cc1cnc(N)cn1", "delta_h_a_to_b_kj_per_mol": -59, "delta_g_a_to_b_kj_per_mol": -59}